# Computed conformers (gas phase, atoms numbered as in the SMILES, hydrogens last, machine-learned potential, ±0.1 kcal/mol)

## CC/C=C\C=C/c1ccc(C#N)cc1

{"conformer": "1", "shape": "C1-C2-C3-C4 103°; C3-C4-C5-C6 176°; C5-C6-C7-C8 -40°", "delta_e_kcal_per_mol": 0.00}
{"conformer": "2", "shape": "C1-C2-C3-C4 136°; C3-C4-C5-C6 50°; C5-C6-C7-C8 37°", "delta_e_kcal_per_mol": 1.99}
{"conformer": "3", "shape": "C1-C2-C3-C4 123°; C3-C4-C5-C6 -59°; C5-C6-C7-C8 137°", "delta_e_kcal_per_mol": 2.03}

## CC/C=C\C=C\c1ccc(C#N)cc1

{"conformer": "1", "shape": "C1-C2-C3-C4 116°; C3-C4-C5-C6 -180°; C5-C6-C7-C8 -177°", "delta_e_kcal_per_mol": 0.00}
{"conformer": "2", "shape": "C1-C2-C3-C4 120°; C3-C4-C5-C6 179°; C5-C6-C7-C8 -4°", "delta_e_kcal_per_mol": 0.01}
{"conformer": "3", "shape": "C1-C2-C3-C4 0°; C3-C4-C5-C6 -179°; C5-C6-C7-C8 -5°", "delta_e_kcal_per_mol": 2.92}
{"conformer": "4", "shape": "C1-C2-C3-C4 138°; C3-C4-C5-C6 37°; C5-C6-C7-C8 11°", "delta_e_kcal_per_mol": 3.21}
{"conformer": "5", "shape": "C1-C2-C3-C4 106°; C3-C4-C5-C6 -38°; C5-C6-C7-C8 165°", "delta_e_kcal_per_mol": 3.21}

## COCCC=N

{"conformer": "1", "shape": "C1-O2-C3-C4 -178°; O2-C3-C4-C5 63°; C3-C4-C5-N6 117°", "delta_e_kcal_per_mol": 0.00}
{"conformer": "2", "shape": "C1-O2-C3-C4 179°; O2-C3-C4-C5 -61°; C3-C4-C5-N6 138°", "delta_e_kcal_per_mol": 0.75}
{"conformer": "3", "shape": "C1-O2-C3-C4 -177°; O2-C3-C4-C5 -174°; C3-C4-C5-N6 -114°", "delta_e_kcal_per_mol": 0.82}
{"conformer": "4", "shape": "C1-O2-C3-C4 -65°; O2-C3-C4-C5 -50°; C3-C4-C5-N6 124°", "delta_e_kcal_per_mol": 0.83}
{"conformer": "5", "shape": "C1-O2-C3-C4 179°; O2-C3-C4-C5 -64°; C3-C4-C5-N6 127°", "delta_e_kcal_per_mol": 1.12}

## C=CCOC(=O)OCCC#N

{"conformer": "1", "shape": "C1-C2-C3-O4 116°; C2-C3-O4-C5 -84°; C3-O4-C5-O6 -7°; O4-C5-O7-C8 178°; C5-O7-C8-C9 79°", "delta_e_kcal_per_mol": 0.00}
{"conformer": "2", "shape": "C1-C2-C3-O4 117°; C2-C3-O4-C5 79°; C3-O4-C5-O6 0°; O4-C5-O7-C8 180°; C5-O7-C8-C9 79°", "delta_e_kcal_per_mol": 0.06}
{"conformer": "3", "shape": "C1-C2-C3-O4 125°; C2-C3-O4-C5 179°; C3-O4-C5-O6 1°; O4-C5-O7-C8 180°; C5-O7-C8-C9 80°", "delta_e_kcal_per_mol": 0.27}
{"conformer": "4", "shape": "C1-C2-C3-O4 -124°; C2-C3-O4-C5 -179°; C3-O4-C5-O6 0°; O4-C5-O7-C8 178°; C5-O7-C8-C9 80°", "delta_e_kcal_per_mol": 0.29}
{"conformer": "5", "shape": "C1-C2-C3-O4 124°; C2-C3-O4-C5 179°; C3-O4-C5-O6 0°; O4-C5-O7-C8 -179°; C5-O7-C8-C9 179°", "delta_e_kcal_per_mol": 0.75}

## C=C[C@@H](OC#N)B(O)O

{"conformer": "1", "shape": "C1-C2-C3-O4 115°; C2-C3-O4-C5 -65°; C2-C3-B7-O8 63°; C3-B7-O8-H14 179°; C3-B7-O9-H15 -1°; hydrogen bond O9-H···O4 2.20 Å", "delta_e_kcal_per_mol": 0.00}
{"conformer": "2", "shape": "C1-C2-C3-O4 122°; C2-C3-O4-C5 66°; C2-C3-B7-O8 92°; C3-B7-O8-H14 -176°; C3-B7-O9-H15 0°; hydrogen bond O9-H···N6 2.26 Å", "delta_e_kcal_per_mol": 0.51}
{"conformer": "3", "shape": "C1-C2-C3-O4 125°; C2-C3-O4-C5 -65°; C2-C3-B7-O8 42°; C3-B7-O8-H14 -5°; C3-B7-O9-H15 -179°", "delta_e_kcal_per_mol": 2.31}
{"conformer": "4", "shape": "C1-C2-C3-O4 135°; C2-C3-O4-C5 -160°; C2-C3-B7-O8 -135°; C3-B7-O8-H14 -179°; C3-B7-O9-H15 -6°", "delta_e_kcal_per_mol": 3.24}

## CO[C@@H]1C[N@@]1CO

{"conformer": "1", "shape": "C1-O2-C3-C4 148°; C4-N5-C6-O7 158°; N5-C6-O7-H16 54°", "delta_e_kcal_per_mol": 0.00}
{"conformer": "2", "shape": "C1-O2-C3-C4 147°; C4-N5-C6-O7 -85°; N5-C6-O7-H16 -51°", "delta_e_kcal_per_mol": 0.55}
{"conformer": "3", "shape": "C1-O2-C3-C4 145°; C4-N5-C6-O7 35°; N5-C6-O7-H16 -169°", "delta_e_kcal_per_mol": 1.82}
{"conformer": "4", "shape": "C1-O2-C3-C4 -88°; C4-N5-C6-O7 155°; N5-C6-O7-H16 48°", "delta_e_kcal_per_mol": 2.15}
{"conformer": "5", "shape": "C1-O2-C3-C4 -89°; C4-N5-C6-O7 -88°; N5-C6-O7-H16 -51°", "delta_e_kcal_per_mol": 2.20}